Conformers, calculated (gas phase, atoms numbered as in the SMILES, hydrogens last, from a machine-learned potential, ±0.4 kJ/mol)

CC#CC#CCN(C)C

conformer: shape, energy above the lowest (kJ/mol)
1: C5-C6-N7-C8 -62°, 0.00
2: C5-C6-N7-C8 175°, 4.54

CC#CC#CCS

1: C5-C6-S7-H13 -57°, 0.00
2: C5-C6-S7-H13 -180°, 3.46

CC#CC(=O)OC

1: C3-C4-O6-C7 180°, 0.00
2: C3-C4-O6-C7 0°, 20.05

propynylcyclobutane, CC#CC1CCC1

1: differs in other angles, 0.00
2: differs in other angles, 3.88

CC#CCC#CC(C)=O

1: differs in other angles, 0.00
2: differs in other angles, 0.07
3: differs in other angles, 0.81
4: differs in other angles, 1.44

CC#CCC#CC(N)=O

1: C6-C7-N8-H15 2°, 0.00
2: C6-C7-N8-H15 -1°, 0.53
3: C6-C7-N8-H15 -5°, 1.07
4: C6-C7-N8-H15 -175°, 1.72